Effects of one substituent, calculated (isolated molecules, 298.15 K, ±1.8 kJ/mol)

**Bond dissociation enthalpy**

{"substituent": "H", "molecule": "C1CN1", "product": "C1C[N]1 + [H]", "bond_dissociation_enthalpy_kj_per_mol": 391.7}
{"substituent": "methyl", "molecule": "CC1CN1", "product": "CC1C[N]1 + [H]", "bond_dissociation_enthalpy_kj_per_mol": 394.7}
{"substituent": "isopropenyl", "molecule": "C=C(C)C1CN1", "product": "C=C(C)C1C[N]1 + [H]", "bond_dissociation_enthalpy_kj_per_mol": 396.0}
{"substituent": "4-methoxyphenyl", "molecule": "COc1ccc(C2CN2)cc1", "product": "COc1ccc(C2C[N]2)cc1 + [H]", "bond_dissociation_enthalpy_kj_per_mol": 396.1}
{"substituent": "methoxymethyl", "molecule": "COCC1CN1", "product": "COCC1C[N]1 + [H]", "bond_dissociation_enthalpy_kj_per_mol": 396.3}
{"substituent": "phenyl", "molecule": "c1ccc(C2CN2)cc1", "product": "c1ccc(C2C[N]2)cc1 + [H]", "bond_dissociation_enthalpy_kj_per_mol": 396.6}
{"substituent": "2-thienyl", "molecule": "c1csc(C2CN2)c1", "product": "c1csc(C2C[N]2)c1 + [H]", "bond_dissociation_enthalpy_kj_per_mol": 397.3}
{"substituent": "dihydroxyboryl", "molecule": "OB(O)C1CN1", "product": "OB(O)C1C[N]1 + [H]", "bond_dissociation_enthalpy_kj_per_mol": 398.1}
{"substituent": "propargyl", "molecule": "C#CCC1CN1", "product": "C#CCC1C[N]1 + [H]", "bond_dissociation_enthalpy_kj_per_mol": 398.7}
{"substituent": "4-cyanophenyl", "molecule": "N#Cc1ccc(C2CN2)cc1", "product": "N#Cc1ccc(C2C[N]2)cc1 + [H]", "bond_dissociation_enthalpy_kj_per_mol": 399.3}
{"substituent": "fluoromethyl", "molecule": "FCC1CN1", "product": "FCC1C[N]1 + [H]", "bond_dissociation_enthalpy_kj_per_mol": 399.3}
{"substituent": "4-nitrophenyl", "molecule": "O=[N+]([O-])c1ccc(C2CN2)cc1", "product": "O=[N+]([O-])c1ccc(C2C[N]2)cc1 + [H]", "bond_dissociation_enthalpy_kj_per_mol": 399.5}
{"substituent": "ethynyl", "molecule": "C#CC1CN1", "product": "C#CC1C[N]1 + [H]", "bond_dissociation_enthalpy_kj_per_mol": 400.5}
{"substituent": "cyanomethyl", "molecule": "N#CCC1CN1", "product": "N#CCC1C[N]1 + [H]", "bond_dissociation_enthalpy_kj_per_mol": 401.0}
{"substituent": "dimethylamino", "molecule": "CN(C)C1CN1", "product": "CN(C)C1C[N]1 + [H]", "bond_dissociation_enthalpy_kj_per_mol": 401.5}
{"substituent": "chloro", "molecule": "ClC1CN1", "product": "ClC1C[N]1 + [H]", "bond_dissociation_enthalpy_kj_per_mol": 402.9}
{"substituent": "cyano", "molecule": "N#CC1CN1", "product": "N#CC1C[N]1 + [H]", "bond_dissociation_enthalpy_kj_per_mol": 403.3}
{"substituent": "acetoxy", "molecule": "CC(=O)OC1CN1", "product": "CC(=O)OC1C[N]1 + [H]", "bond_dissociation_enthalpy_kj_per_mol": 404.2}
{"substituent": "carbamoyl", "molecule": "NC(=O)C1CN1", "product": "NC(=O)C1C[N]1 + [H]", "bond_dissociation_enthalpy_kj_per_mol": 404.3}
{"substituent": "trifluoromethoxy", "molecule": "FC(F)(F)OC1CN1", "product": "FC(F)(F)OC1C[N]1 + [H]", "bond_dissociation_enthalpy_kj_per_mol": 407.7}

{"substituent": "4-aminophenyl", "molecule": "CC(=O)C#CCc1ccc(N)cc1", "product": "[C]#CC(C)=O + [CH2]c1ccc(N)cc1", "bond_dissociation_enthalpy_kj_per_mol": 465.1}
{"substituent": "amino", "molecule": "CC(=O)C#CCN", "product": "[C]#CC(C)=O + [CH2]N", "bond_dissociation_enthalpy_kj_per_mol": 488.7}
{"substituent": "difluoromethyl", "molecule": "CC(=O)C#CCC(F)F", "product": "[C]#CC(C)=O + [CH2]C(F)F", "bond_dissociation_enthalpy_kj_per_mol": 523.1}
{"substituent": "ethyl", "molecule": "CCCC#CC(C)=O", "product": "[CH2]CC + [C]#CC(C)=O", "bond_dissociation_enthalpy_kj_per_mol": 524.0}
{"substituent": "propargyl", "molecule": "C#CCCC#CC(C)=O", "product": "C#CC[CH2] + [C]#CC(C)=O", "bond_dissociation_enthalpy_kj_per_mol": 524.6}
{"substituent": "H", "molecule": "CC#CC(C)=O", "product": "[CH3] + [C]#CC(C)=O", "bond_dissociation_enthalpy_kj_per_mol": 526.8}
{"substituent": "tert-butyl", "molecule": "CC(=O)C#CCC(C)(C)C", "product": "[C]#CC(C)=O + [CH2]C(C)(C)C", "bond_dissociation_enthalpy_kj_per_mol": 531.1}

**Hydrogenation of the C=N bond with [H][H]**

{"substituent": "chloromethyl", "molecule": "CCCC(=N)CCl", "product": "CCCC(N)CCl", "reaction_enthalpy_kj_per_mol": -95.0}
{"substituent": "cyanomethyl", "molecule": "CCCC(=N)CC#N", "product": "CCCC(N)CC#N", "reaction_enthalpy_kj_per_mol": -94.8}
{"substituent": "propargyl", "molecule": "C#CCC(=N)CCC", "product": "C#CCC(N)CCC", "reaction_enthalpy_kj_per_mol": -92.3}
{"substituent": "H", "molecule": "CCCC=N", "product": "CCCCN", "reaction_enthalpy_kj_per_mol": -91.2}
{"substituent": "allyl", "molecule": "C=CCC(=N)CCC", "product": "C=CCC(N)CCC", "reaction_enthalpy_kj_per_mol": -89.7}
{"substituent": "ethyl", "molecule": "CCCC(=N)CC", "product": "CCCC(N)CC", "reaction_enthalpy_kj_per_mol": -83.4}
{"substituent": "phenyl", "molecule": "CCCC(=N)c1ccccc1", "product": "CCCC(N)c1ccccc1", "reaction_enthalpy_kj_per_mol": -83.0}
{"substituent": "4-methylphenyl", "molecule": "CCCC(=N)c1ccc(C)cc1", "product": "CCCC(N)c1ccc(C)cc1", "reaction_enthalpy_kj_per_mol": -80.8}
{"substituent": "methoxy", "molecule": "CCCC(=N)OC", "product": "CCCC(N)OC", "reaction_enthalpy_kj_per_mol": -53.3}